**Conformers (computed, gas phase, atoms numbered as in the SMILES, hydrogens last, ±0.004 eV)**

**CN(C)c1c(NO)cc2ncccc2c1F**

conformer: shape | ΔE (eV)
1: C1-N2-C4-C5 -142°; C4-C5-N6-O7 155°; C5-N6-O7-H24 121° | 0.000
2: C1-N2-C4-C5 99°; C4-C5-N6-O7 58°; C5-N6-O7-H24 -71° | 0.111

**Cc1ccc(N(Br)C(=O)O)cc1**

1: C4-C5-N6-Br7 91°; C5-N6-C8-O9 166°; N6-C8-O10-H18 -177° | 0.000
2: C4-C5-N6-Br7 -123°; C5-N6-C8-O9 3°; N6-C8-O10-H18 -179° | 0.002
3: C4-C5-N6-Br7 -102°; C5-N6-C8-O9 160°; N6-C8-O10-H18 4° | 0.129
4: C4-C5-N6-Br7 55°; C5-N6-C8-O9 -4°; N6-C8-O10-H18 -2° | 0.157